# Deprotonation enthalpies, computed (isolated molecules, 298.15 K, machine-learned potential, ±0.6 kcal/mol)

## C#CC=CC(=O)OCC(C)C

ion formed: atom; deprotonation enthalpy (kcal/mol)
- [C-]#CC=CC(=O)OCC(C)C: C; 363.0

## NS(=O)(=O)c1cn[nH]c1

- NS(=O)(=O)c1cn[n-]c1: N; 333.4
- [NH-]S(=O)(=O)c1cn[nH]c1: N; 342.2

## O=CC1CC2SCCC2(S(=O)(=O)c2nccc3ncncc23)CO1

- O=C[C-]1CC2SCCC2(S(=O)(=O)c2nccc3ncncc23)CO1: C; 348.8

## CC(=O)c1cc2ccc(-c3ccccc3)cc2o1

- [CH2-]C(=O)c1cc2ccc(-c3ccccc3)cc2o1: C; 355.8

## O=C(F)Cc1ccc([N+](=O)[O-])cc1

- O=C(F)[CH-]c1ccc([N+](=O)[O-])cc1: C; 324.9

## CC(=O)c1coc(C(=O)O)n1

- CC(=O)c1coc(C(=O)[O-])n1: O; 328.4
- [CH2-]C(=O)c1coc(C(=O)O)n1: C; 349.9

## CSc1cc(CO)cc(C(C)C)c1

- CSc1cc(C[O-])cc(C(C)C)c1: O; 366.3

## O=C(NC#Cc1ccnnc1)c1ccon1

- O=C([N-]C#Cc1ccnnc1)c1ccon1: N; 322.0

## NC(=O)c1cocc1S

- NC(=O)c1cocc1[S-]: S; 326.7

## OCC=NCOc1ccccc1

- [O-]CC=NCOc1ccccc1: O; 372.0